**Bond strengths, calculated (gas phase, 298.15 K, machine-learned potential, ±0.5 kcal/mol)**

**O=CC(O)(O)C[SiH3]**

bond: radicals formed, bond dissociation enthalpy (kcal/mol)
- C-C: formyl radical ([CH]=O) + O[C](O)C[SiH3], 80.7
- C-O: O=C[C](O)C[SiH3] + hydroxyl radical ([OH]), 78.6
- C-C: O=C[C](O)O + [CH2][SiH3], 66.7
- C-Si: [CH2]C(O)(O)C=O + [SiH3], 87.7
- C-H: O=[C]C(O)(O)C[SiH3] + hydrogen atom ([H]), 92.4
- O-H: [O]C(O)(C=O)C[SiH3] + hydrogen atom ([H]), 103.8
- C-H: O=CC(O)(O)[CH][SiH3] + hydrogen atom ([H]), 98.8
- Si-H: O=CC(O)(O)C[SiH2] + hydrogen atom ([H]), 92.7

**CCCc1cccc(C)c1**

- C-C: methyl radical ([CH3]) + [CH2]Cc1cccc(C)c1, 90.0
- C-C: ethyl radical ([CH2]C) + [CH2]c1cccc(C)c1, 76.7
- C-C: [CH2]CC + Cc1c[c]ccc1, 102.5
- C-C: CCCc1c[c]ccc1 + methyl radical ([CH3]), 102.9
- C-H: [CH2]CCc1cccc(C)c1 + hydrogen atom ([H]), 101.4
- C-H: C[CH]Cc1cccc(C)c1 + hydrogen atom ([H]), 99.0
- C-H: CC[CH]c1cccc(C)c1 + hydrogen atom ([H]), 88.1
- C-H: CCCc1[c]ccc(C)c1 + hydrogen atom ([H]), 112.7
- C-H: CCCc1c[c]cc(C)c1 + hydrogen atom ([H]), 112.3
- C-H: CCCc1cc[c]c(C)c1 + hydrogen atom ([H]), 112.8
- C-H: [CH2]c1cccc(CCC)c1 + hydrogen atom ([H]), 89.5
- C-H: CCCc1[c]c(C)ccc1 + hydrogen atom ([H]), 112.3

**CC(=O)Nc1ccccc1C(N)=O**

- C-C: methyl radical ([CH3]) + NC(=O)c1ccccc1N[C]=O, 88.7
- C-N: acetyl radical (C[C]=O) + [NH]c1ccccc1C(N)=O, 87.8
- C-N: CC([NH])=O + NC(=O)c1[c]cccc1, 111.6
- C-C: CC(=O)Nc1[c]cccc1 + N[C]=O, 104.6
- C-N: CC(=O)Nc1ccccc1[C]=O + amino radical ([NH2]), 98.6
- C-H: [CH2]C(=O)Nc1ccccc1C(N)=O + hydrogen atom ([H]), 97.7
- N-H: CC(=O)[N]c1ccccc1C(N)=O + hydrogen atom ([H]), 101.5
- C-H: CC(=O)Nc1[c]cccc1C(N)=O + hydrogen atom ([H]), 112.8
- C-H: CC(=O)Nc1c[c]ccc1C(N)=O + hydrogen atom ([H]), 112.6
- C-H: CC(=O)Nc1cc[c]cc1C(N)=O + hydrogen atom ([H]), 113.7
- C-H: CC(=O)Nc1ccc[c]c1C(N)=O + hydrogen atom ([H]), 109.8
- N-H: CC(=O)Nc1ccccc1C([NH])=O + hydrogen atom ([H]), 111.2